**Computed conformers (isolated molecules, atoms numbered as in the SMILES, hydrogens last, ±0.004 eV)**

Nc1ccc(C(=C=O)Cc2ccco2)cc1

conformer: shape, ΔE (eV)
- 1: H17-N1-C2-C3 28°; C4-C5-C6-C7 -2°; C5-C6-C9-C10 73°; C6-C9-C10-C11 12°, 0.000
- 2: H17-N1-C2-C3 -156°; C4-C5-C6-C7 1°; C5-C6-C9-C10 71°; C6-C9-C10-C11 13°, 0.000
- 3: H17-N1-C2-C3 -28°; C4-C5-C6-C7 -6°; C5-C6-C9-C10 75°; C6-C9-C10-C11 12°, 0.001
- 4: H17-N1-C2-C3 156°; C4-C5-C6-C7 -163°; C5-C6-C9-C10 65°; C6-C9-C10-C11 -115°, 0.032

Nc1ccc(C(=C=O)Cc2ccncc2)cc1

- 1: H18-N1-C2-C3 155°; C4-C5-C6-C7 175°; C5-C6-C9-C10 -66°; C6-C9-C10-C11 -28°, 0.000
- 2: H18-N1-C2-C3 -28°; C4-C5-C6-C7 4°; C5-C6-C9-C10 67°; C6-C9-C10-C11 -155°, 0.002
- 3: H18-N1-C2-C3 -28°; C4-C5-C6-C7 4°; C5-C6-C9-C10 178°; C6-C9-C10-C11 -86°, 0.030

Nc1ccc(CC(=C=O)C(F)(F)F)cc1

- 1: H16-N1-C2-C3 -156°; C4-C5-C6-C7 95°; C5-C6-C7-C8 -1°; C6-C7-C10-F11 -58°, 0.000
- 2: H16-N1-C2-C3 26°; C4-C5-C6-C7 83°; C5-C6-C7-C8 1°; C6-C7-C10-F11 179°, 0.004
- 3: H16-N1-C2-C3 -156°; C4-C5-C6-C7 111°; C5-C6-C7-C8 111°; C6-C7-C10-F11 -53°, 0.049
- 4: H16-N1-C2-C3 28°; C4-C5-C6-C7 -75°; C5-C6-C7-C8 117°; C6-C7-C10-F11 71°, 0.051
- 5: H16-N1-C2-C3 156°; C4-C5-C6-C7 109°; C5-C6-C7-C8 110°; C6-C7-C10-F11 -174°, 0.055

Nc1ccc(CC(=C=O)[C@@H]2CO2)cc1

- 1: H15-N1-C2-C3 -27°; C4-C5-C6-C7 78°; C5-C6-C7-C8 -120°; C6-C7-C10-C11 147°, 0.000
- 2: H15-N1-C2-C3 27°; C4-C5-C6-C7 73°; C5-C6-C7-C8 -116°; C6-C7-C10-C11 -97°, 0.042
- 3: H15-N1-C2-C3 157°; C4-C5-C6-C7 -59°; C5-C6-C7-C8 117°; C6-C7-C10-C11 -107°, 0.054

Nc1ccc(CC(=C=O)CCO)cc1

- 1: H15-N1-C2-C3 -156°; C4-C5-C6-C7 123°; C5-C6-C7-C8 100°; C6-C7-C10-C11 59°; C7-C10-C11-O12 60°, 0.000
- 2: H15-N1-C2-C3 27°; C4-C5-C6-C7 126°; C5-C6-C7-C8 100°; C6-C7-C10-C11 61°; C7-C10-C11-O12 61°, 0.008
- 3: H15-N1-C2-C3 27°; C4-C5-C6-C7 125°; C5-C6-C7-C8 125°; C6-C7-C10-C11 -65°; C7-C10-C11-O12 64°, 0.051
- 4: H15-N1-C2-C3 28°; C4-C5-C6-C7 54°; C5-C6-C7-C8 -126°; C6-C7-C10-C11 51°; C7-C10-C11-O12 55°, 0.075

Nc1ccc(CC(=C=O)CF)cc1

- 1: H14-N1-C2-C3 156°; C4-C5-C6-C7 101°; C5-C6-C7-C8 125°; C6-C7-C10-F11 -67°, 0.000
- 2: H14-N1-C2-C3 -27°; C4-C5-C6-C7 77°; C5-C6-C7-C8 -125°; C6-C7-C10-F11 68°, 0.001
- 3: H14-N1-C2-C3 -28°; C4-C5-C6-C7 71°; C5-C6-C7-C8 -121°; C6-C7-C10-F11 70°, 0.001
- 4: H14-N1-C2-C3 -27°; C4-C5-C6-C7 86°; C5-C6-C7-C8 -3°; C6-C7-C10-F11 69°, 0.016